# Calculated proton affinities of C=CNC(=O)NC#CC (isolated molecules, 298.15 K, ±0.02 eV)

| ion formed | atom | proton affinity (eV) |
| --- | --- | --- |
| C=CNC(=[OH+])NC#CC | O | 9.073 |